Calculated bond lengths and angles of O/N=C\C#Cc1ncc(C(F)(F)F)nc1CC(F)(F)F (gas phase, atoms numbered as in the SMILES, hydrogens last)

bond: length (Å)
O1-N2: 1.387
N2=C3: 1.286
C3-C4: 1.420
C4#C5: 1.209
C5-C6: 1.426
C6:N7: 1.336
N7:C8: 1.332
C8:C9: 1.387
C9-C10: 1.509
C10-F11: 1.337
C10-F12: 1.332
C10-F13: 1.330
C9:N14: 1.330
N14:C15: 1.327
C15-C16: 1.500
C16-C17: 1.512
C17-F18: 1.337
C17-F19: 1.337
C17-F20: 1.335
C15:C6: 1.412

angle: value (degrees)
O1-N2-C3: 111.4
N2-C3-C4: 124.1
C3-C4-C5: 177.7
C4-C5-C6: 172.9
C5-C6-N7: 118.5
C5-C6-C15: 119.5
N7-C6-C15: 122.0
C6-N7-C8: 116.7
N7-C8-C9: 121.2
C8-C9-C10: 122.1
C8-C9-N14: 122.6
C10-C9-N14: 115.3
C9-C10-F11: 110.9
C9-C10-F12: 111.1